Conformers (calculated, isolated molecules, atoms numbered as in the SMILES, hydrogens last, ±0.004 eV)

CC/C=C/C(=O)CCC:

conformer	shape	relative energy (eV)
1	C1-C2-C3-C4 118°; C3-C4-C5-O6 179°; C4-C5-C7-C8 -179°; C5-C7-C8-C9 180°	0.000
2	C1-C2-C3-C4 -120°; C3-C4-C5-O6 178°; C4-C5-C7-C8 -173°; C5-C7-C8-C9 72°	0.002
3	C1-C2-C3-C4 -1°; C3-C4-C5-O6 1°; C4-C5-C7-C8 172°; C5-C7-C8-C9 -72°	0.003
4	C1-C2-C3-C4 0°; C3-C4-C5-O6 0°; C4-C5-C7-C8 -180°; C5-C7-C8-C9 -180°	0.004
5	C1-C2-C3-C4 -118°; C3-C4-C5-O6 0°; C4-C5-C7-C8 -180°; C5-C7-C8-C9 -180°	0.009

COC(=O)N(N)[C@H]1C[C@]2([P@](C)CSC)COCS[C@@H]2[C@@]1(O)CO:

conformer	shape	relative energy (eV)
1	C1-O2-C3-O4 3°; O2-C3-N5-N6 24°; C3-N5-N6-H27 -77°; C3-N5-C7-C8 162°; C8-C9-P10-C11 62°; C8 on C9 equatorial; P10 on C9 axial; C20 on C19 axial; hydrogen bond O21-H···O4 2.01 Å	0.000
2	C1-O2-C3-O4 1°; O2-C3-N5-N6 -11°; C3-N5-N6-H27 54°; C3-N5-C7-C8 102°; C8-C9-P10-C11 -65°; C8 on C9 equatorial; P10 on C9 axial; C20 on C19 axial; hydrogen bond O21-H···O23 2.13 Å	0.018
3	C1-O2-C3-O4 0°; O2-C3-N5-N6 -11°; C3-N5-N6-H27 47°; C3-N5-C7-C8 -58°; C8-C9-P10-C11 -178°; hydrogen bond N6-H···O23 2.30 Å; hydrogen bond O21-H···O16 1.79 Å	0.110
4	C1-O2-C3-O4 -1°; O2-C3-N5-N6 15°; C3-N5-N6-H27 50°; C3-N5-C7-C8 151°; C8-C9-P10-C11 -77°; hydrogen bond N6-H···O23 2.22 Å; hydrogen bond O21-H···O16 1.82 Å	0.143
5	C1-O2-C3-O4 -2°; O2-C3-N5-N6 -178°; C3-N5-N6-H27 40°; C3-N5-C7-C8 147°; C8-C9-P10-C11 -179°; C8 on C9 equatorial; P10 on C9 axial; C20 on C19 axial	0.167

C#C[C@H](C=C)O/C=C/[S@@](C)=O:

conformer	shape	relative energy (eV)
1	C2-C3-C4-C5 6°; C2-C3-O6-C7 -71°; C3-O6-C7-C8 3°; C7-C8-S9-C10 -116°	0.000
2	C2-C3-C4-C5 -1°; C2-C3-O6-C7 61°; C3-O6-C7-C8 178°; C7-C8-S9-C10 -117°	0.036
3	C2-C3-C4-C5 14°; C2-C3-O6-C7 65°; C3-O6-C7-C8 -4°; C7-C8-S9-C10 -117°	0.050
4	C2-C3-C4-C5 5°; C2-C3-O6-C7 -70°; C3-O6-C7-C8 169°; C7-C8-S9-C10 -118°	0.050
5	C2-C3-C4-C5 125°; C2-C3-O6-C7 -167°; C3-O6-C7-C8 -179°; C7-C8-S9-C10 -117°	0.064

C#C[C@H](C=C)O/C=C\[S@@](C)=O:

conformer	shape	relative energy (eV)
1	C2-C3-C4-C5 2°; C2-C3-O6-C7 64°; C3-O6-C7-C8 170°; C7-C8-S9-C10 79°	0.000
2	C2-C3-C4-C5 -136°; C2-C3-O6-C7 54°; C3-O6-C7-C8 161°; C7-C8-S9-C10 82°	0.021
3	C2-C3-C4-C5 4°; C2-C3-O6-C7 -67°; C3-O6-C7-C8 161°; C7-C8-S9-C10 80°	0.030
4	C2-C3-C4-C5 120°; C2-C3-O6-C7 -65°; C3-O6-C7-C8 164°; C7-C8-S9-C10 79°	0.039
5	C2-C3-C4-C5 -121°; C2-C3-O6-C7 -64°; C3-O6-C7-C8 172°; C7-C8-S9-C10 80°	0.046

N[C@H]1C(=O)NC(=O)[C@@H]1CCl:

conformer	shape	relative energy (eV)
1	H11-N1-C2-C3 64°; C6-C8-C9-Cl10 -63°	0.000
2	H11-N1-C2-C3 59°; C6-C8-C9-Cl10 178°	0.103
3	H11-N1-C2-C3 -57°; C6-C8-C9-Cl10 78°	0.138
4	H11-N1-C2-C3 170°; C6-C8-C9-Cl10 -65°	0.158
5	H11-N1-C2-C3 156°; C6-C8-C9-Cl10 77°	0.177